Bond strengths (computed, gas phase, 298.15 K, ±1.9 kJ/mol)

CC#CNC(C)=O

bond: radicals formed, bond dissociation enthalpy (kJ/mol)
- C-C: [CH3] (methyl radical) + [C]#CNC(C)=O, 477
- C-N: [C]#CC + CC([NH])=O, 524
- C-N: CC#C[NH] + C[C]=O (acetyl radical), 327
- C-C: CC#CN[C]=O + [CH3] (methyl radical), 382
- C-H: [CH2]C#CNC(C)=O + [H] (hydrogen atom), 375
- N-H: CC#C[N]C(C)=O + [H] (hydrogen atom), 391
- C-H: [CH2]C(=O)NC#CC + [H] (hydrogen atom), 412

[SiH3]C1COCO1

- C-Si: [SiH3] + [CH]1COCO1, 326
- Si-H: [SiH2]C1COCO1 + [H] (hydrogen atom), 388
- C-H: [SiH3][C]1COCO1 + [H] (hydrogen atom), 366
- C-H: [SiH3]C1[CH]OCO1 + [H] (hydrogen atom), 394
- C-H: [SiH3]C1CO[CH]O1 + [H] (hydrogen atom), 392

CCCC(C)Cl

- C-C: [CH3] (methyl radical) + [CH2]CC(C)Cl, 375
- C-C: [CH2]C (ethyl radical) + [CH2]C(C)Cl, 371
- C-C: [CH2]CC + C[CH]Cl, 369
- C-C: CCC[CH]Cl + [CH3] (methyl radical), 371
- C-Cl: C[CH]CCC + [Cl] (chlorine atom), 359
- C-H: [CH2]CCC(C)Cl + [H] (hydrogen atom), 424
- C-H: C[CH]CC(C)Cl + [H] (hydrogen atom), 414
- C-H: CC[CH]C(C)Cl + [H] (hydrogen atom), 410
- C-H: CCC[C](C)Cl + [H] (hydrogen atom), 403
- C-H: [CH2]C(Cl)CCC + [H] (hydrogen atom), 425

NCCNC(=O)C(N)O

- C-N: [NH2] (amino radical) + [CH2]CNC(=O)C(N)O, 366
- C-C: [CH2]N + [CH2]NC(=O)C(N)O, 323
- C-N: [CH2]CN + [NH]C(=O)C(N)O, 426
- C-N: [NH]CCN + NC(O)[C]=O, 434
- C-C: NCCN[C]=O + N[CH]O, 364
- C-N: NCCNC(=O)[CH]O + [NH2] (amino radical), 333
- C-O: N[CH]C(=O)NCCN + [OH] (hydroxyl radical), 361
- N-H: [NH]CCNC(=O)C(N)O + [H] (hydrogen atom), 418
- C-H: N[CH]CNC(=O)C(N)O + [H] (hydrogen atom), 381
- C-H: NC[CH]NC(=O)C(N)O + [H] (hydrogen atom), 386
- N-H: NCC[N]C(=O)C(N)O + [H] (hydrogen atom), 470
- C-H: NCCNC(=O)[C](N)O + [H] (hydrogen atom), 354
- N-H: [NH]C(O)C(=O)NCCN + [H] (hydrogen atom), 426
- O-H: NCCNC(=O)C(N)[O] + [H] (hydrogen atom), 449

C=CCC(O)(C#N)SC

- C-C: [CH]=C (vinyl radical) + [CH2]C(O)(C#N)SC, 426
- C-C: [CH2]C=C (allyl radical) + CS[C](O)C#N, 259
- C-O: C=CC[C](C#N)SC + [OH] (hydroxyl radical), 328
- C-C: C=CC[C](O)SC + [C]#N, 450
- C-S: C=CC[C](O)C#N + C[S], 251
- C-S: C=CCC(O)([S])C#N + [CH3] (methyl radical), 319
- C-H: [CH]=CCC(O)(C#N)SC + [H] (hydrogen atom), 462
- C-H: C=[C]CC(O)(C#N)SC + [H] (hydrogen atom), 450
- C-H: C=C[CH]C(O)(C#N)SC + [H] (hydrogen atom), 368
- O-H: C=CCC([O])(C#N)SC + [H] (hydrogen atom), 425
- C-H: [CH2]SC(O)(C#N)CC=C + [H] (hydrogen atom), 400

C=Cc1ccncc1F

- C-C: [CH]=C (vinyl radical) + Fc1[c]ccnc1, 493
- C-F: C=Cc1[c]cncc1 + [F] (fluorine atom), 522
- C-H: [CH]=Cc1ccncc1F + [H] (hydrogen atom), 465
- C-H: C=[C]c1ccncc1F + [H] (hydrogen atom), 436
- C-H: C=Cc1[c]cncc1F + [H] (hydrogen atom), 471
- C-H: C=Cc1c[c]ncc1F + [H] (hydrogen atom), 455
- C-H: C=Cc1ccn[c]c1F + [H] (hydrogen atom), 453